Computed conformers of N#C[C@@H](OC(F)F)n1nnnc1O (gas phase, atoms numbered as in the SMILES, hydrogens last, from a machine-learned potential, ±0.1 kcal/mol):

conformer: shape | ΔE (kcal/mol)
- 1: C2-C3-O4-C5 -149°; C3-O4-C5-F6 -58°; C2-C3-N8-N9 -54°; N11-C12-O13-H16 -1° | 0.00
- 2: C2-C3-O4-C5 -104°; C3-O4-C5-F6 58°; C2-C3-N8-N9 134°; N11-C12-O13-H16 -2° | 0.25
- 3: C2-C3-O4-C5 -161°; C3-O4-C5-F6 67°; C2-C3-N8-N9 140°; N11-C12-O13-H16 -2° | 0.68
- 4: C2-C3-O4-C5 -60°; C3-O4-C5-F6 -177°; C2-C3-N8-N9 132°; N11-C12-O13-H16 -1° | 1.63
- 5: C2-C3-O4-C5 68°; C3-O4-C5-F6 -51°; C2-C3-N8-N9 145°; N11-C12-O13-H16 0° | 2.23